## Bond dissociation enthalpy by substituent, calculated (gas phase, 298.15 K, ±0.5 kcal/mol)

substituent: molecule, product, bond dissociation enthalpy (kcal/mol)
ethyl: CCc1ccc(CN)o1, CCc1c[c]c(CN)o1 + [H], 119.6
aminomethyl: NCc1ccc(CN)o1, NCc1[c]cc(CN)o1 + [H], 119.6
mercapto: NCc1ccc(S)o1, NCc1[c]cc(S)o1 + [H], 119.7
hydroxymethyl: NCc1ccc(CO)o1, NCc1[c]cc(CO)o1 + [H], 119.8
vinyl: C=Cc1ccc(CN)o1, C=Cc1c[c]c(CN)o1 + [H], 119.8
H: NCc1ccco1 (2-aminomethylfuran), NCc1[c]cco1 + [H], 119.9
chloro: NCc1ccc(Cl)o1, NCc1[c]cc(Cl)o1 + [H], 119.9
cyano: N#Cc1ccc(CN)o1, N#Cc1c[c]c(CN)o1 + [H], 120.6

carbamoyl: NC(=O)CNC(=O)NCS, NC(=O)CN[C]=O + [NH]CS, 93.7
amino: NCNC(=O)NCS, NCN[C]=O + [NH]CS, 94.3
H: CNC(=O)NCS, CN[C]=O + [NH]CS, 94.5
vinyl: C=CCNC(=O)NCS, C=CCN[C]=O + [NH]CS, 94.8
cyano: N#CCNC(=O)NCS, N#CCN[C]=O + [NH]CS, 96.0
hydroxy: O=C(NCO)NCS, O=[C]NCO + [NH]CS, 97.0
methylsulfonyl: CS(=O)(=O)CNC(=O)NCS, CS(=O)(=O)CN[C]=O + [NH]CS, 97.2
nitro: O=C(NCS)NC[N+](=O)[O-], O=[C]NC[N+](=O)[O-] + [NH]CS, 98.2

methoxy: COC(O)C(=O)OCC1CC1, COC([O])C(=O)OCC1CC1 + [H], 108.4
tert-butyl: CC(C)(C)C(O)C(=O)OCC1CC1, CC(C)(C)C([O])C(=O)OCC1CC1 + [H], 109.2
acetamido: CC(=O)NC(O)C(=O)OCC1CC1, CC(=O)NC([O])C(=O)OCC1CC1 + [H], 109.3
phenyl: O=C(OCC1CC1)C(O)c1ccccc1, [O]C(C(=O)OCC1CC1)c1ccccc1 + [H], 110.6
nitro: O=C(OCC1CC1)C(O)[N+](=O)[O-], [O]C(C(=O)OCC1CC1)[N+](=O)[O-] + [H], 111.1
methoxycarbonyl: COC(=O)C(O)C(=O)OCC1CC1, COC(=O)C([O])C(=O)OCC1CC1 + [H], 111.4
vinyl: C=CC(O)C(=O)OCC1CC1, C=CC([O])C(=O)OCC1CC1 + [H], 111.7
carboxy: O=C(O)C(O)C(=O)OCC1CC1, [O]C(C(=O)O)C(=O)OCC1CC1 + [H], 112.3